# Car of single atoms of F and Li, Li22F4, calculated

Start (Å):
Li -5.66 -0.14 -0.08
Li -4.11 0.04 -0.03
Li -2.39 -0.10 0.05
Li -0.59 -0.07 -0.11
Li 0.96 -0.07 0.00
Li 2.82 0.07 0.12
Li 4.38 0.04 -0.05
Li 5.74 0.22 0.01
Li 5.85 1.99 -0.08
Li 4.33 2.27 0.04
Li 2.80 2.45 -0.03
Li 2.03 3.93 -0.02
Li 0.77 4.53 0.00
Li -0.93 4.65 -0.14
Li -2.47 4.41 -0.05
Li -3.20 2.76 0.00
Li -4.77 2.25 -0.05
Li -5.69 1.76 0.10
F -1.81 -1.81 0.08
F -4.97 -1.79 0.06
F -4.23 -3.16 -0.08
F -2.62 -3.17 -0.10
Li 5.00 -1.72 -0.01
Li 1.75 -1.70 0.00
Li 2.67 -3.04 -0.03
Li 4.30 -3.07 0.11

Relaxed: Li22F4
Energy released: 6583 kJ/mol, ±2%

Heated to 2200 K, 1.5 ps at each temperature: Li18F4 and 4 Li


# Pair of linked rings of single atoms of Cl and O, Cl12O12

Start (Å):
Cl 4.08 -0.06 -0.04
Cl 3.45 2.04 -0.06
Cl 1.87 3.29 -0.10
Cl 0.09 3.90 0.06
Cl -2.04 3.46 0.03
Cl -3.39 1.98 0.01
Cl -3.81 -0.05 -0.04
Cl -3.40 -1.84 -0.05
Cl -2.00 -3.50 0.03
Cl -0.00 -3.91 0.09
Cl 1.89 -3.36 -0.03
Cl 3.46 -2.00 0.02
O 8.20 0.04 -0.03
O 7.42 -0.04 2.00
O 5.99 0.10 3.34
O 4.10 -0.00 3.88
O 2.08 -0.06 3.62
O 0.70 0.03 1.85
O 0.17 0.01 -0.07
O 0.69 -0.08 -1.81
O 2.10 -0.04 -3.59
O 4.10 -0.04 -3.93
O 5.93 -0.06 -3.33
O 7.41 -0.07 -1.98

Relaxed: 6 Cl2, 5 O2 (oxygen) and 2 O
Energy released: 3506 kJ/mol, ±2%

Relaxed positions (Å):
Cl 4.11 0.09 0.24
Cl 4.94 1.88 -0.05
Cl 2.12 3.43 0.17
Cl 0.37 4.36 0.07
Cl -2.62 3.11 0.07
Cl -4.59 2.88 -0.07
Cl -4.01 -0.31 -0.34
Cl -3.66 -2.26 -0.51
Cl -3.14 -5.53 -0.45
Cl -1.32 -5.02 0.18
Cl 1.25 -2.94 -0.08
Cl 3.06 -2.88 0.75
O 7.87 0.21 -1.45
O 7.69 0.16 1.80
O 6.88 0.41 2.67
O 4.05 0.01 3.93
O 3.98 -1.14 3.55
O 1.43 0.12 2.00
O -0.58 0.14 -0.53
O 0.44 0.52 -1.04
O 2.95 2.14 -2.63
O 5.83 0.79 -3.89
O 4.90 0.31 -3.28
O 7.17 -0.74 -1.23

Heated to 2200 K, 1.5 ps at each temperature: 6 Cl2 (chlorine) and 6 O2


# Star of single atoms of Br and K, K10Br10

Start (Å):
K -0.99 8.10 -0.03
Br -2.03 5.11 -0.04
K -3.03 2.02 -0.07
Br -3.92 -1.10 0.02
K -4.92 -4.15 -0.00
Br -5.89 -7.19 -0.06
K -2.86 -6.40 0.02
Br -0.34 -4.46 0.07
K 2.22 -2.58 0.03
Br 4.92 -0.63 0.01
K 7.58 1.09 -0.15
Br 10.11 3.15 0.04
K 4.76 3.51 0.11
Br 1.71 3.38 -0.09
K -4.87 3.44 -0.03
Br -8.03 3.43 0.02
K -7.56 1.23 -0.02
Br 2.86 -6.48 0.11
K 5.50 -8.26 0.01
Br 4.85 -4.16 0.00

Relaxed: K10Br10
Energy released: 410 kcal/mol, ±2%

Heated to 2200 K, 1.5 ps at each temperature: K9Br9 and KBr


# Table of single atoms of Al, Cl and H, Al16H2Cl4

Start (Å):
Al -3.74 -2.49 0.03
Al -1.99 -2.54 0.08
Al -0.16 -2.48 0.07
Al 1.55 -2.58 -0.12
Al 3.52 -2.49 0.05
Al 3.77 -1.14 0.00
Al 3.79 0.80 0.02
Al 3.71 2.57 -0.02
Al 1.94 2.36 -0.03
Al 0.25 2.46 -0.04
Al -1.66 2.52 -0.04
Al -3.50 2.53 -0.08
Al -3.82 1.10 0.08
Al -3.76 -0.81 -0.10
Cl -3.81 -2.63 -1.83
Cl -3.88 -2.49 -3.92
H -3.81 2.58 -1.79
H -3.76 2.47 -3.79
Al 3.77 -2.59 -1.81
Al 3.79 -2.51 -3.84
Cl 3.71 2.47 -1.82
Cl 3.80 2.51 -3.78

Relaxed: Al16H2Cl4
Energy released: 9533 kJ/mol, ±2%


# Table of single atoms of S, S22

Start (Å):
S (-3.90, -2.56, 0.05); S (-2.15, -2.63, 0.03); S (-0.22, -2.58, 0.00); S (1.76, -2.55, 0.01); S (3.52, -2.61, -0.01); S (4.01, -1.09, 0.05); S (3.83, 0.81, 0.07); S (3.97, 2.56, 0.03); S (2.00, 2.57, 0.09); S (0.17, 2.68, -0.08); S (-1.69, 2.61, 0.03); S (-3.45, 2.59, -0.06); S (-3.86, 1.12, 0.18); S (-3.87, -0.73, -0.04); S (-3.79, -2.50, -1.90); S (-3.88, -2.67, -3.76); S (-3.92, 2.59, -1.91); S (-3.86, 2.65, -3.79); S (3.82, -2.61, -1.93); S (3.82, -2.61, -3.78); S (3.88, 2.49, -1.87); S (3.88, 2.65, -3.86)

Relaxed: S6, S5, S4, S3 and 2 S2
Energy released: 946 kcal/mol, ±2%

Heated to 2200 K, 1.5 ps at each temperature: 2 S4 and 7 S2


# Wheel of single atoms of Cl, Na and O, Na4Cl18O5

Start (Å):
Cl (6.13, 0.08, 0.13); Cl (5.69, 2.01, 0.01); Cl (4.57, 3.88, 0.05); Cl (3.07, 5.24, -0.08); Cl (1.00, 5.79, 0.04); Cl (-1.04, 5.83, 0.02); Cl (-3.00, 5.34, 0.11); Cl (-4.50, 3.91, 0.03); Cl (-5.60, 2.07, 0.02); Cl (-5.96, 0.08, 0.02); Cl (-5.54, -2.02, 0.04); Cl (-4.45, -3.72, 0.01); Cl (-3.11, -5.39, -0.05); Cl (-0.94, -5.77, -0.03); Cl (1.09, -5.79, 0.03); Cl (3.04, -5.28, 0.02); Cl (4.50, -3.78, 0.06); Cl (5.57, -2.06, -0.03); O (-4.01, 0.01, 0.01); O (-1.95, 0.03, -0.04); O (-0.08, -0.01, -0.07); O (2.15, 0.00, -0.05); O (4.13, -0.09, 0.02); Na (0.01, -4.17, -0.02); Na (0.00, -1.99, 0.13); Na (-0.05, 1.99, -0.02); Na (0.02, 4.08, 0.06)

Relaxed: Na3Cl9O5, NaCl7 and Cl2
Energy released: 34.7 eV, ±2%

Heated to 2200 K, 1.5 ps at each temperature: Na4Cl4O, 7 Cl2 and 2 O2